# Vibrations, computed (isolated molecules, harmonic)

## C#C[C@@]12CC[C@@H](/C(=N\c3ccccc3)NN)CS[C@@H]1C[C@@H]2P(C)C, C19H26N3PS

Frequencies (harmonic, cm-1): 20, 32, 35, 41, 56, 73, 80, 91, 102, 119, 129, 159, 176, 182, 188, 196, 202, 208, 218, 242, 256, 267, 286, 304, 315, 324, 341, 370, 412, 415, 455, 462, 499, 523, 535, 548, 591, 615, 623, 626, 648, 650, 651, 680, 688, 702, 710, 720, 730, 734, 760, 791, 824, 838, 849, 872, 886, 897, 912, 919, 924, 945, 950, 958, 965, 982, 990, 998, 1016, 1026, 1039, 1047, 1056, 1075, 1092, 1097, 1103, 1150, 1160, 1169, 1185, 1188, 1205, 1216, 1234, 1237, 1262, 1272, 1284, 1295, 1304, 1305, 1316, 1328, 1332, 1347, 1349, 1353, 1365, 1373, 1381, 1397, 1457, 1464, 1468, 1476, 1479, 1480, 1486, 1496, 1503, 1526, 1530, 1623, 1646, 1690, 1712, 2162, 3022, 3025, 3034, 3043, 3046, 3054, 3062, 3067, 3075, 3087, 3094, 3111, 3112, 3116, 3124, 3125, 3133, 3175, 3179, 3190, 3195, 3208, 3447, 3459, 3528, 3569
Zero-point energy: 262.3 kcal/mol
Entropy at 298.15 K (vibrations below 60 cm^-1 counted as 60): 703.5 J/(mol K)
Rotational constants (GHz): 0.290, 0.127, 0.106

## CN1CCO[C@@H](C=O)C1, C6H11NO2

Frequencies (harmonic, cm-1): 58, 149, 165, 183, 259, 298, 354, 400, 418, 440, 486, 571, 633, 820, 876, 909, 923, 999, 1068, 1081, 1090, 1112, 1132, 1173, 1178, 1184, 1235, 1279, 1292, 1326, 1331, 1357, 1388, 1404, 1412, 1426, 1461, 1486, 1495, 1500, 1506, 1513, 1786, 2929, 2935, 2951, 2960, 2980, 3014, 3077, 3080, 3104, 3121, 3127
Zero-point energy: 107.8 kcal/mol
Entropy at 298.15 K (vibrations below 60 cm^-1 counted as 60): 382.8 J/(mol K)
Rotational constants (GHz): 2.698, 1.252, 0.898

## C/C(=C\c1ccc([N+](=O)[O-])cc1)c1ccco1, C13H11NO3

Frequencies (harmonic, cm-1): 34, 39, 53, 61, 94, 128, 159, 190, 215, 244, 294, 332, 371, 424, 435, 460, 491, 512, 532, 604, 637, 654, 681, 700, 732, 752, 771, 818, 828, 852, 865, 875, 881, 899, 906, 932, 988, 990, 999, 1033, 1039, 1062, 1101, 1117, 1125, 1134, 1194, 1201, 1234, 1259, 1298, 1332, 1343, 1382, 1384, 1413, 1436, 1445, 1494, 1507, 1524, 1539, 1579, 1610, 1645, 1646, 1681, 3041, 3106, 3148, 3171, 3189, 3210, 3234, 3235, 3262, 3272, 3292
Zero-point energy: 134.9 kcal/mol
Entropy at 298.15 K (vibrations below 60 cm^-1 counted as 60): 508.5 J/(mol K)
Rotational constants (GHz): 1.925, 0.167, 0.157